# Reaction enthalpies from bond strengths (calculated, isolated molecules, 298.15 K, bond dissociation enthalpies in kcal/mol, ±0.5 kcal/mol)

COCCC(C)N[N+](=O)[O-] + bromine (BrBr) → bromomethane (CBr) + COCCC(Br)N[N+](=O)[O-]; broken C-C in COCCC(C)N[N+](=O)[O-] 83.4, Br-Br in bromine (BrBr) 46.0; formed C-Br in bromomethane (CBr) 70.2, C-Br in COCCC(Br)N[N+](=O)[O-] 63.1; ΔH 129.4 - 133.3 = -3.9 kcal/mol

COOC(C)CCS + chlorine (ClCl) → COOC(CCl)CCS + hydrogen chloride (Cl); broken C-H in COOC(C)CCS 102.8, Cl-Cl in chlorine (ClCl) 57.8; formed C-Cl in COOC(CCl)CCS 84.0, H-Cl in hydrogen chloride (Cl) 103.0; ΔH 160.6 - 187.0 = -26.4 kcal/mol